Spider cut from diamond, C46H48, heated, 1.5 ps at each temperature, calculated

| temperature (K) | bonds left from before heating | pieces | outcome |
| --- | --- | --- | --- |
| 300 | 100% | 1 | holds its shape |
| 700 | 100% | 1 | holds its shape |
| 1100 | 100% | 1 | holds its shape |
| 1600 | 100% | 1 | holds its shape |
| 2200 | 100% | 1 | holds its shape |